# Geometry and vibrations (calculated, isolated molecules, Å, at the energy minimum)

## C[S@@](=O)/C=C\O, C3H6O2S

Frequencies (harmonic, cm-1): 54, 223, 238, 296, 333, 388, 467, 649, 694, 703, 790, 858, 950, 972, 995, 1034, 1090, 1266, 1332, 1393, 1453, 1466, 1481, 1670, 3044, 3153, 3160, 3179, 3220, 3351
Zero-point energy: 57.0 kcal/mol
Entropy at 298.15 K (vibrations below 60 cm^-1 counted as 60): 341.2 J/(mol K)
Rotational constants (GHz): 4.990, 2.323, 2.009

12
C[S@@](=O)/C=C\O
C 1.36 -1.00 -0.72
S 0.96 -0.12 0.80
O 1.21 1.33 0.50
C -0.79 -0.33 0.76
C -1.62 0.63 0.33
O -1.27 1.82 -0.17
H 1.05 -2.04 -0.61
H 2.43 -0.93 -0.86
H 0.83 -0.52 -1.54
H -1.17 -1.25 1.19
H -2.69 0.49 0.39
H -0.30 1.90 -0.06

## S=C=NCCCl, C3H4ClNS

Frequencies (harmonic, cm-1): 32, 63, 174, 282, 433, 467, 517, 685, 713, 900, 980, 1054, 1162, 1209, 1282, 1344, 1388, 1482, 1499, 2101, 3059, 3092, 3112, 3160
Zero-point energy: 43.2 kcal/mol
Entropy at 298.15 K (vibrations below 60 cm^-1 counted as 60): 355.2 J/(mol K)
Rotational constants (GHz): 4.046, 1.269, 0.995

10
S=C=NCCCl
S -2.03 -2.07 -1.95
C -0.86 -1.51 -1.06
N 0.05 -1.20 -0.34
C 0.84 -0.08 0.06
C 0.04 0.96 0.82
Cl -1.20 1.70 -0.22
H 1.64 -0.44 0.71
H 1.30 0.37 -0.83
H -0.48 0.51 1.66
H 0.69 1.75 1.16